# Computed conformers of [SiH3]Cc1cccc(-c2ccc(Cl)cc2)c1 (isolated molecules, atoms numbered as in the SMILES, hydrogens last, ±0.1 kcal/mol)

conformer: shape | ΔE (kcal/mol)
1: Si1-C2-C3-C4 -93°; C6-C7-C8-C9 -39° | 0.00
2: Si1-C2-C3-C4 -97°; C6-C7-C8-C9 142° | 0.02
3: Si1-C2-C3-C4 90°; C6-C7-C8-C9 -41° | 0.08
4: Si1-C2-C3-C4 -82°; C6-C7-C8-C9 -141° | 0.09